**Tautomers, computed (isolated molecules, 298.15 K, machine-learned potential, ±3 kJ/mol)**

tautomer A: tautomer B; ΔH (A to B) (kJ/mol); ΔG (A to B) (kJ/mol); B at equilibrium (%)
O=S(=O)(NC1CC2CCCCC2C1)C(Cl)C=C1C=NC=CN1: O=S(=O)(NC1CC2CCCCC2C1)C(Cl)Cc1cnccn1; -72; -72; >99
O=S(=O)(NC1CCCCC1)c1[nH]ncc1CO: O=S(=O)(NC1CCCCC1)c1n[nH]cc1CO; 5; 7; 5
O=S(=O)(NC1CCCCCN1)c1cn[nH]n1: O=S(=O)(NC1CCCCCN1)c1c[nH]nn1; 11; 11; 1
O=S(=O)(NC1CCCCCN1)c1cnn[nH]1: O=S(=O)(NC1CCCCCN1)c1c[nH]nn1; -3; -3; 79
O=S(=O)(N=c1cc(F)cc(CCO)[nH]1)c1ccc[nH]1: O=S(=O)(Nc1cc(F)cc(CCO)n1)c1ccc[nH]1; -14; -16; >99
O=S(=O)(NC1=CC(F)=CC(=CCO)N1)c1ccc[nH]1: O=S(=O)(Nc1cc(F)cc(CCO)n1)c1ccc[nH]1; -79; -81; >99
O=S(=O)(Nc1ccc2nc[nH]c2c1)c1ccccc1: O=S(=O)(Nc1ccc2[nH]cnc2c1)c1ccccc1; 2; 2; 29
O=S(=O)(N=c1ccc2ccc[nH]c-2c1)C1CCCCC1: O=S(=O)(Nc1ccc2cccnc2c1)C1CCCCC1; -77; -76; >99